**Conformers, computed (gas phase, atoms numbered as in the SMILES, hydrogens last, from a machine-learned potential, ±0.1 kcal/mol)**

C=C/N=C\C=C\c1ccc([N+](=O)[O-])cc1:

conformer,shape,ΔE (kcal/mol)
1,C1-C2-N3-C4 179°; N3-C4-C5-C6 -180°; C5-C6-C7-C8 -176°; C9-C10-N11-O12 179°,0.00
2,C1-C2-N3-C4 -160°; N3-C4-C5-C6 37°; C5-C6-C7-C8 14°; C9-C10-N11-O12 179°,3.22
3,C1-C2-N3-C4 156°; N3-C4-C5-C6 -35°; C5-C6-C7-C8 169°; C9-C10-N11-O12 -1°,3.22

Nc1cc2c(cc1OC(=O)c1cnnnc1)CCCC2:

conformer,shape,ΔE (kcal/mol)
1,H21-N1-C2-C3 129°; C6-C7-O8-C9 -123°; C7-O8-C9-O10 -1°; O8-C9-C11-C12 5°; hydrogen bond N1-H···O10 2.13 Å,0.00
2,H21-N1-C2-C3 -25°; C6-C7-O8-C9 -74°; C7-O8-C9-O10 2°; O8-C9-C11-C12 -4°,0.59
3,H21-N1-C2-C3 150°; C6-C7-O8-C9 88°; C7-O8-C9-O10 -2°; O8-C9-C11-C12 6°,0.59
4,H21-N1-C2-C3 -152°; C6-C7-O8-C9 -82°; C7-O8-C9-O10 2°; O8-C9-C11-C12 -2°,2.93

CC(C)[C@@H]1S[C@@H](C)C[C@@H]2OC[C@@H](CN)[C@@H]21:

conformer,shape,ΔE (kcal/mol)
1,C1-C2-C4-S5 -179°; C11-C12-C13-N14 -62°; C12-C13-N14-H36 -172°,0.00
2,C1-C2-C4-S5 -53°; C11-C12-C13-N14 179°; C12-C13-N14-H36 70°,0.16
3,C1-C2-C4-S5 -175°; C11-C12-C13-N14 -61°; C12-C13-N14-H36 175°; C2 on C4 equatorial; C7 on C6 axial; O10 on C9 equatorial; C12 on C15 axial,0.67
4,C1-C2-C4-S5 -62°; C11-C12-C13-N14 59°; C12-C13-N14-H36 67°,0.82
5,C1-C2-C4-S5 -65°; C11-C12-C13-N14 -70°; C12-C13-N14-H36 71°,0.98

CS(=O)(=O)[C@@H]1CCN[C@@H](NC(=O)CC=O)CC1:

conformer,shape,ΔE (kcal/mol)
1,C1-S2-C5-C6 -57°; N8-C9-N10-C11 -83°; C9-N10-C11-O12 -15°; N10-C11-C13-C14 -88°; C11-C13-C14-O15 10°,0.00
2,C1-S2-C5-C6 -68°; N8-C9-N10-C11 -158°; C9-N10-C11-O12 4°; N10-C11-C13-C14 22°; C11-C13-C14-O15 -13°; hydrogen bond N10-H···O15 1.99 Å,0.06
3,C1-S2-C5-C6 -177°; N8-C9-N10-C11 -158°; C9-N10-C11-O12 3°; N10-C11-C13-C14 -120°; C11-C13-C14-O15 135°,0.38
4,C1-S2-C5-C6 -69°; N8-C9-N10-C11 -153°; C9-N10-C11-O12 2°; N10-C11-C13-C14 -113°; C11-C13-C14-O15 130°,1.03
5,C1-S2-C5-C6 -57°; N8-C9-N10-C11 -98°; C9-N10-C11-O12 167°; N10-C11-C13-C14 79°; C11-C13-C14-O15 -11°; hydrogen bond N8-H···O15 2.24 Å,1.23